**Conformers of O=C(O)c1cc(CCO)c(S)c(/N=C\c2cccc3n[nH]nc23)c1 (calculated, gas phase, atoms numbered as in the SMILES, hydrogens last, from a machine-learned potential, ±0.4 kJ/mol)**

{"conformer": "1", "shape": "O1-C2-O3-H25 0°; O1-C2-C4-C5 0°; C5-C6-C7-C8 99°; C6-C7-C8-O9 -61°; C7-C8-O9-H31 -58°; hydrogen bond N21-H···O9 1.96 Å", "energy_above_the_lowest_kj_per_mol": 0.0}
{"conformer": "2", "shape": "O1-C2-O3-H25 0°; O1-C2-C4-C5 -179°; C5-C6-C7-C8 99°; C6-C7-C8-O9 -61°; C7-C8-O9-H31 -60°; hydrogen bond N21-H···O9 1.97 Å", "energy_above_the_lowest_kj_per_mol": 0.9}
{"conformer": "3", "shape": "O1-C2-O3-H25 0°; O1-C2-C4-C5 -178°; C5-C6-C7-C8 111°; C6-C7-C8-O9 -32°; C7-C8-O9-H31 64°; hydrogen bond O9-H···N22 2.05 Å; hydrogen bond N21-H···O9 2.25 Å", "energy_above_the_lowest_kj_per_mol": 5.0}